Interaction energies, computed (gas phase, molecules kept rigid in the shapes that they have in contact, zero with the same shapes far apart, from a machine-learned potential, ±0.4 kJ/mol)

**c1cc[nH]c1 and CC, C···C**

distance (Å),energy (kJ/mol)
3.28,-3.7
3.48,-8.0
3.68,-8.9
3.88,-8.4
4.08,-7.3
4.38,-5.5
4.68,-4.0
5.18,-2.3
5.68,-1.3
6.68,-0.5
7.68,-0.2
9.68,-0.1

**C[NH3+] and S, H···S**

distance (Å),energy (kJ/mol)
1.87,-30.1
2.07,-47.0
2.27,-50.8
2.47,-48.5
2.67,-43.8
2.97,-35.6
3.27,-28.4
3.77,-19.6
4.27,-13.9
5.27,-7.6
6.27,-4.2
8.27,-2.0

**CON1CC1 and CC, N···C**

distance (Å),energy (kJ/mol)
3.16,-3.0
3.36,-7.7
3.56,-8.7
3.76,-8.2
3.96,-7.0
4.26,-5.2
4.56,-3.7
5.06,-2.1
5.56,-1.2
6.56,-0.4
7.56,-0.2
9.56,0.0

**C#CCC(=N)Br and CC, Br···C**

distance (Å),energy (kJ/mol)
3.62,-5.4
3.82,-9.1
4.02,-9.9
4.22,-9.3
4.42,-8.2
4.72,-6.3
5.02,-4.7
5.52,-2.8
6.02,-1.6
7.02,-0.6
8.02,-0.3
10.02,-0.1